Computed reaction thermochemistry (gas phase, 298.15 K, machine-learned potential, ±0.7 kcal/mol):

reaction: type; ΔH (kcal/mol); ΔG (kcal/mol)
O=C1CC(CCCO)N1 -> C=CCC1CC(=O)N1 + O (water): reverse of the addition of water to the C=C bond; 8.4; -3.2
O=C1NC(CC(Br)CBr)C1C1CO1 -> C=CCC1NC(=O)C1C1CO1 + BrBr (bromine): reverse of the addition of bromine to the C=C bond; 28.2; 16.5
NC1C(=O)NC1CC(Br)CBr -> C=CCC1NC(=O)C1N + BrBr (bromine): reverse of the addition of bromine to the C=C bond; 30.2; 17.7
CC#CC1C(=O)NC1(Cl)C#N + Cl (hydrogen chloride) -> CC#CC1C(=O)NC1C#N + ClCl (chlorine): reverse of the chlorination of a saturated carbon; 25.8; 24.9
CC#CC1C(=O)NC1C(C)(O)C#N -> CC#CC1C(=O)NC1C(C)=O + C#N (hydrogen cyanide): reverse of the addition of hydrogen cyanide to the carbonyl group; 10.8; -1.0
CC=CC1C(=O)NC1Cc1ccccc1 -> CC#CC1C(=O)NC1Cc1ccccc1 + [H][H] (hydrogen): reverse of the hydrogenation of the C#C bond to C=C; 39.7; 30.1
O=C1NC(Oc2ccccc2)C1C#CCCl + Cl (hydrogen chloride) -> CC#CC1C(=O)NC1Oc1ccccc1 + ClCl (chlorine): reverse of the chlorination of a saturated carbon; 24.1; 22.8
C#CC1CC(=O)N1 + CC (ethane) -> CC#CC1CC(=O)N1 + C (methane): reverse of the exchange of groups with methane; -7.5; -7.7
C#CC1NC(=O)C1C + CC (ethane) -> CC#CC1NC(=O)C1C + C (methane): reverse of the exchange of groups with methane; -7.5; -7.5
CC#CC1(Cl)NC(=O)C1Oc1ccccc1 + Cl (hydrogen chloride) -> CC#CC1NC(=O)C1Oc1ccccc1 + ClCl (chlorine): reverse of the chlorination of a saturated carbon; 29.3; 28.4
CC(=O)C1C(=O)NC1c1ccc(N)cc1[N+](=O)[O-] + O (water) -> CC(=O)C1C(=O)NC1c1ccc(N)cc1 + O[N+](=O)[O-] (nitric acid): reverse of the nitration of the aromatic ring with nitric acid; 27.6; 25.5
CN=C(C)C1CC(=O)N1 + O (water) -> CC(=O)C1CC(=O)N1 + CN (methylamine): reverse of the imine formation with methylamine; 2.1; 1.0